Enthalpies of homolysis (computed, isolated molecules, 298.15 K, some bonds left out, machine-learned potential, ±2 kJ/mol):

C=Cc1cccc(C(=O)CC)c1

bond: radicals formed, enthalpy of homolysis (kJ/mol)
C-C: [CH]=C + CCC(=O)c1c[c]ccc1, 484.9
C-H: C=Cc1c[c]cc(C(=O)CC)c1 + [H], 471.8
C-H: C=Cc1[c]ccc(C(=O)CC)c1 + [H], 469.7
C-H: C=Cc1cc[c]c(C(=O)CC)c1 + [H], 468.8
C-H: C=Cc1[c]c(C(=O)CC)ccc1 + [H], 465.0
C-H: [CH]=Cc1cccc(C(=O)CC)c1 + [H], 463.8
C-H: C=[C]c1cccc(C(=O)CC)c1 + [H], 432.9
C-H: [CH2]CC(=O)c1cccc(C=C)c1 + [H], 425.6
C-C: C=Cc1c[c]ccc1 + CC[C]=O, 409.3
C-H: C=Cc1cccc(C(=O)[CH]C)c1 + [H], 382.8
C-C: [CH2]C(=O)c1cccc(C=C)c1 + [CH3], 354.6
C-C: C=Cc1cccc([C]=O)c1 + [CH2]C, 352.1

Cc1ccc(C2=CC2C(=O)O)cc1

C-C: Cc1cc[c]cc1 + O=C(O)C1[C]=C1, 506.3
C-H: Cc1c[c]c(C2=CC2C(=O)O)cc1 + [H], 475.5
C-H: Cc1[c]cc(C2=CC2C(=O)O)cc1 + [H], 472.0
C-H: Cc1ccc(C2=[C]C2C(=O)O)cc1 + [H], 465.3
C-O: Cc1ccc(C2=CC2[C]=O)cc1 + [OH], 454.9
O-H: Cc1ccc(C2=CC2C([O])=O)cc1 + [H], 453.7
C-C: [CH3] + O=C(O)C1C=C1c1cc[c]cc1, 433.9
C-H: Cc1ccc(C2=C[C]2C(=O)O)cc1 + [H], 397.0
C-C: Cc1ccc(C2=C[CH]2)cc1 + O=[C]O, 396.2
C-H: [CH2]c1ccc(C2=CC2C(=O)O)cc1 + [H], 369.4

COC1CCCCC1Br

C-H: COC1CC[CH]CC1Br + [H], 416.6
C-H: COC1[CH]CCCC1Br + [H], 416.1
C-H: COC1C[CH]CCC1Br + [H], 415.9
C-H: COC1CCCC[C]1Br + [H], 406.0
C-H: COC1CCC[CH]C1Br + [H], 402.3
C-H: [CH2]OC1CCCCC1Br + [H], 398.6
C-O: [CH3] + [O]C1CCCCC1Br, 349.1
C-O: C[O] + BrC1[CH]CCCC1, 345.2
C-Br: COC1[CH]CCCC1 + [Br], 299.7

CCC(C)C=O

C-H: [CH2]CC(C)C=O + [H], 424.9
C-H: [CH2]C(C=O)CC + [H], 424.8
C-H: C[CH]C(C)C=O + [H], 411.7
C-C: [CH3] + [CH2]C(C)C=O, 374.4
C-H: CCC(C)[C]=O + [H], 372.5
C-H: CC[C](C)C=O + [H], 360.4
C-C: C[CH]CC + [CH]=O, 342.5
C-C: CC[CH]C=O + [CH3], 332.8
C-C: [CH2]C + C[CH]C=O, 325.5

CS(=O)(=O)c1cncc(C(=O)O)c1

C-H: CS(=O)(=O)c1[c]c(C(=O)O)cnc1 + [H], 480.8
O-H: CS(=O)(=O)c1cncc(C([O])=O)c1 + [H], 465.3
C-O: CS(=O)(=O)c1cncc([C]=O)c1 + [OH], 461.7
C-H: CS(=O)(=O)c1cn[c]c(C(=O)O)c1 + [H], 455.5
C-H: CS(=O)(=O)c1[c]ncc(C(=O)O)c1 + [H], 455.0
C-C: CS(=O)(=O)c1c[c]cnc1 + O=[C]O, 442.9
C-H: [CH2]S(=O)(=O)c1cncc(C(=O)O)c1 + [H], 437.1
C-S: C[S](=O)=O + O=C(O)c1c[c]cnc1, 338.9
C-S: [CH3] + O=C(O)c1cncc([S](=O)=O)c1, 303.3

C#CCOC(=O)C(N)Cl

C-H: [C]#CCOC(=O)C(N)Cl + [H], 560.4
C-C: [C]#C + [CH2]OC(=O)C(N)Cl, 507.6
N-H: C#CCOC(=O)C([NH])Cl + [H], 445.3
C-O: C#CC[O] + NC(Cl)[C]=O, 423.2
C-H: C#C[CH]OC(=O)C(N)Cl + [H], 368.6
C-C: C#CCO[C]=O + N[CH]Cl, 364.4
C-H: C#CCOC(=O)[C](N)Cl + [H], 352.9
C-N: C#CCOC(=O)[CH]Cl + [NH2], 349.4
C-O: C#C[CH2] + NC(Cl)C([O])=O, 324.6
C-Cl: C#CCOC(=O)[CH]N + [Cl], 278.0

SC1(S)OCCC1Br

C-H: SC1(S)O[CH]CC1Br + [H], 400.9
C-H: SC1(S)OC[CH]C1Br + [H], 400.5
C-H: SC1(S)OCC[C]1Br + [H], 399.8
S-H: [S]C1(S)OCCC1Br + [H], 352.8
C-Br: SC1(S)[CH]CCO1 + [Br], 275.7
C-S: [SH] + S[C]1OCCC1Br, 253.3

C1NCC2CCC2CO1

C-H: [CH]1CC2CNCOCC12 + [H], 415.8
C-H: [CH]1CC2COCNCC12 + [H], 412.4
C-H: C1NCC2CC[C]2CO1 + [H], 408.6
C-H: C1NC[C]2CCC2CO1 + [H], 406.0
C-H: [CH]1OCNCC2CCC12 + [H], 405.5
N-H: C1[N]CC2CCC2CO1 + [H], 404.8
C-H: [CH]1NCC2CCC2CO1 + [H], 398.5
C-H: [CH]1NCOCC2CCC12 + [H], 392.7